Computed reaction energies (isolated molecules, 298.15 K, from a machine-learned potential, ±0.6 kcal/mol):

reaction: type, heat of reaction (kcal/mol)
NNc1ccsn1 + ClCl ⇌ NNc1nscc1Cl + Cl: chlorination of the aromatic ring, -27.4
NNc1ccsn1 + ClCl ⇌ NNc1cc(Cl)sn1 + Cl: chlorination of the aromatic ring, -25.4
NNc1cnc[nH]1 + ClCl ⇌ NNc1cnc(Cl)[nH]1 + Cl: chlorination of the aromatic ring, -27.7
NNc1cnc[nH]1 + O[N+](=O)[O-] ⇌ NNc1[nH]cnc1[N+](=O)[O-] + O: nitration of the aromatic ring with nitric acid, -35.3